Computed enthalpies of homolysis (gas phase, 298.15 K, ±2 kJ/mol)

**O=CC=CCC(F)(F)F**

{"bond": "C-F", "radicals_formed": "O=CC=CC[C](F)F + fluorine atom, [F]", "enthalpy_of_homolysis_kj_per_mol": 533.6}
{"bond": "C-H", "radicals_formed": "O=C[C]=CCC(F)(F)F + hydrogen atom, [H]", "enthalpy_of_homolysis_kj_per_mol": 464.2}
{"bond": "C-H", "radicals_formed": "O=CC=[C]CC(F)(F)F + hydrogen atom, [H]", "enthalpy_of_homolysis_kj_per_mol": 462.6}
{"bond": "C-C", "radicals_formed": "[CH]=CC=O + [CH2]C(F)(F)F", "enthalpy_of_homolysis_kj_per_mol": 435.8}
{"bond": "C-C", "radicals_formed": "formyl radical, [CH]=O + [CH]=CCC(F)(F)F", "enthalpy_of_homolysis_kj_per_mol": 406.0}
{"bond": "C-H", "radicals_formed": "O=[C]C=CCC(F)(F)F + hydrogen atom, [H]", "enthalpy_of_homolysis_kj_per_mol": 379.5}
{"bond": "C-H", "radicals_formed": "O=CC=C[CH]C(F)(F)F + hydrogen atom, [H]", "enthalpy_of_homolysis_kj_per_mol": 368.3}
{"bond": "C-C", "radicals_formed": "[CH2]C=CC=O + F[C](F)F", "enthalpy_of_homolysis_kj_per_mol": 345.7}

**CSc1ccnc(N)c1**

{"bond": "C-H", "radicals_formed": "CSc1[c]cnc(N)c1 + hydrogen atom, [H]", "enthalpy_of_homolysis_kj_per_mol": 478.0}
{"bond": "C-H", "radicals_formed": "CSc1[c]c(N)ncc1 + hydrogen atom, [H]", "enthalpy_of_homolysis_kj_per_mol": 470.8}
{"bond": "C-H", "radicals_formed": "CSc1c[c]nc(N)c1 + hydrogen atom, [H]", "enthalpy_of_homolysis_kj_per_mol": 449.0}
{"bond": "C-N", "radicals_formed": "CSc1c[c]ncc1 + amino radical, [NH2]", "enthalpy_of_homolysis_kj_per_mol": 438.6}
{"bond": "N-H", "radicals_formed": "CSc1ccnc([NH])c1 + hydrogen atom, [H]", "enthalpy_of_homolysis_kj_per_mol": 398.0}
{"bond": "C-H", "radicals_formed": "[CH2]Sc1ccnc(N)c1 + hydrogen atom, [H]", "enthalpy_of_homolysis_kj_per_mol": 395.9}
{"bond": "C-S", "radicals_formed": "C[S] + Nc1c[c]ccn1", "enthalpy_of_homolysis_kj_per_mol": 363.6}
{"bond": "C-S", "radicals_formed": "methyl radical, [CH3] + Nc1cc([S])ccn1", "enthalpy_of_homolysis_kj_per_mol": 297.5}